Bonds broken and formed, calculated (gas phase, 298.15 K, bond dissociation enthalpies in kcal/mol, machine-learned potential, ±0.5 kcal/mol):

NC(=O)c1cocn1 + chlorine (ClCl) → NC(=O)c1coc(Cl)n1 + hydrogen chloride (Cl): ΔH -25.4 kcal/mol
  broken: C-H in NC(=O)c1cocn1 119.4, Cl-Cl in chlorine (ClCl) 57.8
  formed: C-Cl in NC(=O)c1coc(Cl)n1 99.6, H-Cl in hydrogen chloride (Cl) 103.0